Bond dissociation enthalpies (computed, gas phase, 298.15 K, some bonds left out, ±1.9 kJ/mol)

CCN=[N+]=[N-]

bond	radicals formed	bond dissociation enthalpy (kJ/mol)
C-C	methyl radical, [CH3] + [CH2]N=[N+]=[N-]	343.2
C-N	ethyl radical, [CH2]C + [N]=[N+]=[N-]	302.0
C-H	[CH2]CN=[N+]=[N-] + hydrogen atom, [H]	429.9
C-H	C[CH]N=[N+]=[N-] + hydrogen atom, [H]	377.0

N#Cc1ccnc(S)c1

bond	radicals formed	bond dissociation enthalpy (kJ/mol)
C-C	[C]#N + Sc1c[c]ccn1	546.6
C-S	N#Cc1c[c]ncc1 + sulfanyl radical, [SH]	356.9
C-H	N#Cc1[c]cnc(S)c1 + hydrogen atom, [H]	485.5
C-H	N#Cc1c[c]nc(S)c1 + hydrogen atom, [H]	454.4
S-H	N#Cc1ccnc([S])c1 + hydrogen atom, [H]	365.3
C-H	N#Cc1[c]c(S)ncc1 + hydrogen atom, [H]	482.5

O=C(C=CO)CF

bond	radicals formed	bond dissociation enthalpy (kJ/mol)
C-C	O=[C]CF + [CH]=CO	456.5
C-O	[CH]=CC(=O)CF + hydroxyl radical, [OH]	507.4
C-C	O=[C]C=CO + [CH2]F	366.2
C-F	[CH2]C(=O)C=CO + fluorine atom, [F]	435.1
C-H	O=C([C]=CO)CF + hydrogen atom, [H]	492.4
O-H	[O]C=CC(=O)CF + hydrogen atom, [H]	397.0
C-H	O=C([CH]F)C=CO + hydrogen atom, [H]	382.2

CC(=O)CCC=S

bond	radicals formed	bond dissociation enthalpy (kJ/mol)
C-C	methyl radical, [CH3] + O=[C]CCC=S	356.5
C-C	acetyl radical, C[C]=O + [CH2]CC=S	351.4
C-C	[CH2]C(C)=O + [CH2]C=S	270.1
C-C	[CH2]CC(C)=O + [CH]=S	355.5
C-H	[CH2]C(=O)CCC=S + hydrogen atom, [H]	403.4
C-H	CC(=O)[CH]CC=S + hydrogen atom, [H]	385.8
C-H	CC(=O)C[CH]C=S + hydrogen atom, [H]	330.4
C-H	CC(=O)CC[C]=S + hydrogen atom, [H]	379.0

CC(=O)CC(C)(C)S

bond	radicals formed	bond dissociation enthalpy (kJ/mol)
C-C	methyl radical, [CH3] + CC(C)(S)C[C]=O	353.9
C-C	acetyl radical, C[C]=O + [CH2]C(C)(C)S	344.3
C-C	[CH2]C(C)=O + C[C](C)S	323.7
C-C	C[C](S)CC(C)=O + methyl radical, [CH3]	347.5
C-S	C[C](C)CC(C)=O + sulfanyl radical, [SH]	303.0
C-H	[CH2]C(=O)CC(C)(C)S + hydrogen atom, [H]	403.3
C-H	CC(=O)[CH]C(C)(C)S + hydrogen atom, [H]	383.4
C-H	[CH2]C(C)(S)CC(C)=O + hydrogen atom, [H]	421.2
S-H	CC(=O)CC(C)(C)[S] + hydrogen atom, [H]	367.1

CCN1CCC(OC)C1

bond	radicals formed	bond dissociation enthalpy (kJ/mol)
C-C	methyl radical, [CH3] + [CH2]N1CCC(OC)C1	342.7
C-N	ethyl radical, [CH2]C + COC1CC[N]C1	328.9
C-O	CCN1C[CH]CC1 + methoxy radical, C[O]	354.3
C-O	CCN1CCC([O])C1 + methyl radical, [CH3]	348.0
C-H	[CH2]CN1CCC(OC)C1 + hydrogen atom, [H]	424.6
C-H	C[CH]N1CCC(OC)C1 + hydrogen atom, [H]	386.2
C-H	CCN1[CH]CC(OC)C1 + hydrogen atom, [H]	382.1
C-H	CCN1C[CH]C(OC)C1 + hydrogen atom, [H]	415.1
C-H	CCN1CC[C](OC)C1 + hydrogen atom, [H]	396.7
C-H	[CH2]OC1CCN(CC)C1 + hydrogen atom, [H]	400.2
C-H	CCN1[CH]C(OC)CC1 + hydrogen atom, [H]	373.1

COCC(=N)P(C)C

bond	radicals formed	bond dissociation enthalpy (kJ/mol)
C-O	methyl radical, [CH3] + CP(C)C(=N)C[O]	350.9
C-O	methoxy radical, C[O] + [CH2]C(=N)P(C)C	321.5
C-C	[CH2]OC + CP(C)[C]=N	333.7
C-P	COC[C]=N + C[P]C	295.5
C-P	COCC(=N)[P]C + methyl radical, [CH3]	299.6
C-H	[CH2]OCC(=N)P(C)C + hydrogen atom, [H]	405.7
C-H	CO[CH]C(=N)P(C)C + hydrogen atom, [H]	348.4
N-H	COCC(=[N])P(C)C + hydrogen atom, [H]	361.5
C-H	[CH2]P(C)C(=N)COC + hydrogen atom, [H]	406.8

O=C=NCC(=O)O

bond	radicals formed	bond dissociation enthalpy (kJ/mol)
C-N	[N]=C=O + [CH2]C(=O)O	361.2
C-C	[CH2]N=C=O + O=[C]O	356.8
C-O	O=[C]CN=C=O + hydroxyl radical, [OH]	458.1
C-H	O=C=N[CH]C(=O)O + hydrogen atom, [H]	358.2
O-H	[O]C(=O)CN=C=O + hydrogen atom, [H]	469.0